# Geometry and vibrations (computed, gas phase, Å, at the energy minimum)

## CC(=O)OCC(=O)C(=O)CP(C)C, C8H13O4P

Frequencies (harmonic, cm-1): 30, 42, 48, 52, 74, 88, 117, 137, 188, 197, 215, 244, 249, 286, 300, 315, 350, 383, 448, 531, 556, 605, 644, 672, 694, 726, 752, 815, 833, 848, 862, 887, 949, 965, 979, 1011, 1034, 1073, 1121, 1155, 1184, 1271, 1291, 1307, 1321, 1341, 1403, 1418, 1448, 1456, 1465, 1469, 1476, 1481, 1486, 1487, 1745, 1783, 1806, 3026, 3028, 3059, 3068, 3086, 3116, 3117, 3128, 3128, 3134, 3144, 3145, 3184
Zero-point energy: 535.2 kJ/mol
Entropy at 298.15 K (vibrations below 60 cm^-1 counted as 60): 533.6 J/(mol K)
Rotational constants (GHz): 1.249, 0.393, 0.335

26
CC(=O)OCC(=O)C(=O)CP(C)C
O -0.029 -2.355 0.814
O -2.355 0.799 -1.576
H -1.329 -3.633 3.331
O -1.922 -1.630 1.777
P 1.022 1.139 -2.257
H 2.016 0.639 -0.059
H -2.075 -1.560 -0.296
H 3.145 2.191 -2.733
H 0.155 2.389 -0.325
C -1.261 0.271 0.443
C -0.295 1.983 -1.231
H -0.475 -2.194 3.872
C -1.386 1.029 -0.884
H 1.827 3.353 -2.860
H 0.429 -3.501 3.065
O -0.507 0.632 1.312
C 2.221 2.529 -2.266
C -0.508 -2.958 3.098
C -0.751 -2.304 1.775
H 1.188 -0.774 -0.737
H -0.713 2.774 -1.851
H 2.748 -0.288 -1.387
H -3.215 -0.581 0.633
H 2.443 2.884 -1.259
C 1.811 0.087 -0.977
C -2.184 -0.922 0.579

## CC(C)(C)CC(=O)C(=O)CB(O)O, C8H15BO4

Frequencies (harmonic, cm-1): 18, 39, 64, 86, 96, 167, 174, 219, 241, 252, 284, 300, 312, 352, 369, 388, 397, 420, 437, 466, 512, 557, 589, 641, 701, 749, 756, 772, 847, 890, 919, 937, 954, 957, 967, 1024, 1037, 1059, 1077, 1101, 1134, 1193, 1208, 1236, 1266, 1296, 1316, 1362, 1366, 1405, 1410, 1434, 1448, 1461, 1473, 1487, 1491, 1492, 1512, 1516, 1522, 1739, 1755, 3024, 3027, 3033, 3051, 3060, 3095, 3103, 3107, 3108, 3121, 3121, 3128, 3144, 3743, 3850
Zero-point energy: 612.3 kJ/mol
Entropy at 298.15 K (vibrations below 60 cm^-1 counted as 60): 500.7 J/(mol K)
Rotational constants (GHz): 1.359, 0.457, 0.429

28
CC(C)(C)CC(=O)C(=O)CB(O)O
H -0.271 1.126 -3.037
O 1.468 1.077 0.735
H -0.771 2.346 0.408
H -3.293 0.893 -0.862
C -0.890 1.262 0.381
C -1.137 0.825 -1.086
H 1.996 -0.313 2.920
B 2.392 -1.887 1.468
C 1.427 -1.143 2.495
H 1.123 -1.826 3.284
O -0.920 -1.052 2.023
H 3.214 -3.569 1.000
C 0.187 -0.588 1.868
H -1.747 0.971 0.986
O 2.606 -3.215 1.654
H 0.923 1.118 -1.737
C -2.517 1.342 -1.483
C 0.349 0.654 0.962
H -1.815 -1.165 -0.526
H -2.574 2.426 -1.372
C -0.084 1.435 -2.008
H -1.374 -0.986 -2.231
H 2.772 -0.310 0.428
H -2.729 1.096 -2.524
O 3.005 -1.246 0.442
H -0.116 -1.100 -1.008
H -0.114 2.524 -1.968
C -1.111 -0.697 -1.213

## CC(C)(C)CC(=O)C(=O)CC(=O)O, C9H14O4

Frequencies (harmonic, cm-1): 33, 35, 63, 70, 96, 135, 155, 212, 242, 275, 284, 296, 316, 363, 367, 389, 412, 418, 471, 495, 558, 567, 627, 660, 721, 757, 796, 912, 928, 935, 953, 956, 959, 969, 1040, 1060, 1092, 1161, 1184, 1215, 1238, 1270, 1289, 1312, 1328, 1359, 1404, 1412, 1413, 1436, 1444, 1472, 1486, 1491, 1495, 1514, 1517, 1527, 1751, 1776, 1811, 3025, 3029, 3033, 3055, 3082, 3102, 3103, 3104, 3109, 3116, 3117, 3122, 3141, 3765
Zero-point energy: 585.1 kJ/mol
Entropy at 298.15 K (vibrations below 60 cm^-1 counted as 60): 499.8 J/(mol K)
Rotational constants (GHz): 1.355, 0.509, 0.470

27
CC(C)(C)CC(=O)C(=O)CC(=O)O
C 1.675 0.686 2.531
O 2.531 -0.097 -0.717
C -2.131 -0.106 0.068
H -1.628 0.163 0.996
H -2.566 -1.815 -2.028
H -0.999 -2.595 -0.288
C 2.553 1.072 1.374
H -2.833 -0.912 0.288
C 0.563 1.189 -0.258
C -1.137 -0.565 -0.996
C -0.206 0.603 -1.402
H 2.682 2.153 1.372
C -1.894 -0.987 -2.253
H 1.385 1.055 4.334
H -0.812 1.407 -1.821
H 0.166 -1.516 0.470
H 0.425 -2.064 -1.192
O 1.975 1.378 3.641
H 0.497 0.246 -2.156
H -1.204 -1.313 -3.033
O 0.824 -0.164 2.491
H -2.490 -0.163 -2.647
C 1.950 0.614 0.066
H -2.701 0.758 -0.275
C -0.331 -1.752 -0.471
H 3.527 0.601 1.492
O 0.179 2.123 0.414

## CC(C)(C)CC(=O)C(=O)CC=O, C9H14O3

Frequencies (harmonic, cm-1): 31, 64, 72, 76, 102, 141, 157, 213, 242, 279, 286, 298, 317, 367, 381, 392, 418, 464, 522, 532, 621, 708, 740, 770, 853, 914, 929, 937, 955, 958, 968, 1005, 1053, 1061, 1097, 1176, 1218, 1238, 1270, 1294, 1323, 1333, 1359, 1404, 1412, 1415, 1436, 1437, 1472, 1486, 1491, 1495, 1514, 1517, 1527, 1749, 1768, 1784, 2963, 3025, 3030, 3033, 3054, 3061, 3102, 3104, 3105, 3109, 3116, 3116, 3118, 3121
Zero-point energy: 568.8 kJ/mol
Entropy at 298.15 K (vibrations below 60 cm^-1 counted as 60): 485.6 J/(mol K)
Rotational constants (GHz): 1.490, 0.641, 0.606

26
CC(C)(C)CC(=O)C(=O)CC=O
C -0.679 -2.479 -1.425
H 2.505 2.798 1.504
O -0.239 2.816 0.261
C 0.045 -0.118 -1.753
C 1.581 2.257 1.710
C 0.445 -0.017 1.303
H -1.949 0.368 0.070
H -0.543 -0.095 -2.671
C 1.629 0.918 1.012
H -2.611 -0.576 -1.263
H 0.308 -2.842 -1.716
H 1.064 -0.410 -2.006
O -0.300 0.291 2.209
H 1.296 -1.601 0.179
H 0.189 3.982 1.839
C -0.581 -1.104 -0.768
C 0.306 -1.268 0.489
H -2.440 -1.306 0.338
H -1.125 -3.206 -0.746
H -0.144 -2.019 1.140
H -1.299 -2.426 -2.320
C -1.977 -0.625 -0.377
C 0.412 3.085 1.240
H 1.494 2.116 2.788
O 2.547 0.564 0.312
H 0.066 0.894 -1.350

## CC(C)(C)CC(=O)C(=O)CCC(=O)O, C10H16O4

Frequencies (harmonic, cm-1): 23, 39, 45, 49, 78, 98, 151, 186, 232, 248, 252, 284, 292, 302, 310, 363, 372, 389, 418, 454, 485, 509, 542, 583, 638, 648, 699, 756, 772, 836, 912, 934, 950, 955, 961, 964, 983, 999, 1054, 1068, 1088, 1161, 1168, 1210, 1229, 1254, 1269, 1281, 1320, 1324, 1350, 1404, 1405, 1411, 1435, 1436, 1446, 1462, 1474, 1486, 1490, 1492, 1512, 1516, 1523, 1751, 1767, 1815, 3025, 3028, 3032, 3057, 3064, 3074, 3102, 3102, 3104, 3107, 3112, 3112, 3118, 3119, 3125, 3772
Zero-point energy: 660.1 kJ/mol
Entropy at 298.15 K (vibrations below 60 cm^-1 counted as 60): 525.8 J/(mol K)
Rotational constants (GHz): 1.190, 0.387, 0.342

30
CC(C)(C)CC(=O)C(=O)CCC(=O)O
H 2.667 2.719 -1.434
H -1.001 2.382 -0.806
C 0.011 2.784 -0.849
H 0.039 3.685 -0.235
H 1.571 0.723 1.448
H 0.220 3.068 -1.881
H 1.707 -0.229 -0.928
C -1.755 -3.021 0.802
O -1.003 -2.404 -1.403
H -2.416 -1.375 2.038
H 0.732 2.274 1.709
C -0.541 0.658 1.270
H 1.301 0.819 -2.293
H 3.196 1.680 -0.106
C -1.885 -1.543 1.099
O 0.502 -1.491 1.313
O -0.923 -4.555 -0.788
C 1.015 0.537 -1.279
C -0.537 -0.879 1.216
H 0.023 0.086 -1.335
C 0.767 1.371 1.098
H -1.107 -3.519 1.521
O -1.601 1.217 1.456
H 2.491 3.265 0.236
H -2.725 -3.516 0.847
C 1.044 1.766 -0.372
H -2.461 -1.027 0.332
C 2.434 2.395 -0.419
C -1.189 -3.254 -0.572
H -0.575 -4.616 -1.686

## CC(C)(C)CC(=O)C(=O)CCO, C9H16O3

Frequencies (harmonic, cm-1): 26, 38, 50, 84, 144, 154, 193, 232, 252, 270, 284, 295, 310, 365, 374, 390, 416, 439, 457, 485, 543, 616, 664, 747, 790, 889, 911, 936, 951, 954, 960, 965, 997, 1047, 1065, 1076, 1100, 1161, 1202, 1226, 1247, 1268, 1280, 1319, 1351, 1398, 1404, 1405, 1409, 1427, 1434, 1441, 1475, 1487, 1490, 1492, 1512, 1512, 1516, 1522, 1750, 1757, 3023, 3027, 3032, 3033, 3047, 3059, 3092, 3094, 3104, 3106, 3108, 3114, 3114, 3118, 3122, 3818
Zero-point energy: 633.8 kJ/mol
Entropy at 298.15 K (vibrations below 60 cm^-1 counted as 60): 487.7 J/(mol K)
Rotational constants (GHz): 1.682, 0.503, 0.454

28
CC(C)(C)CC(=O)C(=O)CCO
H 1.535 -1.245 -0.200
H -2.190 0.460 1.739
H 1.485 1.339 -0.090
H -2.283 -1.202 2.254
H 0.561 -2.053 -1.453
O 0.727 -0.465 1.968
C -1.356 0.129 3.703
H -0.343 0.996 -3.340
C -0.389 -0.616 1.514
O -0.636 1.346 3.744
H -2.292 0.307 4.226
C 0.701 1.356 -0.847
H 2.150 0.879 -3.125
C -1.645 -0.317 2.282
C 0.728 0.089 -1.702
H 0.851 2.232 -1.477
H -1.393 0.152 -2.199
H 2.109 -0.885 -3.063
C 2.051 0.021 -2.458
H -0.817 -0.659 4.236
H -0.258 1.482 -0.340
H -0.412 -0.769 -3.335
C -0.426 0.117 -2.700
C 0.636 -1.174 -0.813
C -0.567 -1.158 0.083
H 2.897 0.027 -1.769
O -1.668 -1.538 -0.251
H 0.244 1.150 3.411